# Calculated isomers (isolated molecules, 298.15 K)

## C8H15BN6O5S (±0.013 eV)

isomer	enthalpy above the lowest of these (eV)
N[C@]1(S(N)(=O)=O)CO[C@@H](N(Cc2cncnn2)B(O)O)C1	0.000
N[C@]1(S(N)(=O)=O)CO[C@H](N(Cc2cncnn2)B(O)O)C1	0.081

## C15H23N3O2 (±0.04 eV)

isomer	enthalpy above the lowest of these (eV)
CCc1cc[nH]c1C(=O)N[C@]12C[C@H](OC)C[C@H]1CCN2	0.000
CCOC1(NC(=O)c2cnccc2CNC)CCCC1	0.284
Cc1n[nH]c(CC(=O)[C@]23CCCC[C@H]2CCCOC3)n1	0.307
CNc1ccn(C(=O)O[C@H]2CCCN[C@@H]3CCC[C@@H]32)c1	0.383
c1nc2c(o1)C[C@H](CN[C@H]1CC[C@@H]3CCNCO[C@@H]31)C2	1.679